# Calculated bonds broken and formed (isolated molecules, 298.15 K, bond dissociation enthalpies in kJ/mol, ±2 kJ/mol)

CC(=O)Oc1cncnc1 + F -> Fc1cncnc1 + CC(=O)O: ΔH 7.1 kJ/mol
  broken: C-O in CC(=O)Oc1cncnc1 416.2, F-H in F 570.3
  formed: C-F in Fc1cncnc1 522.1, O-H in CC(=O)O 457.3

C#CC(N)C(=O)NCOC(C)=O + C -> CC(C)=O + C#CC(N)C(=O)NCO: ΔH 56.3 kJ/mol
  broken: C-O in C#CC(N)C(=O)NCOC(C)=O 421.1, C-H in C 438.0
  formed: C-C in CC(C)=O 352.2, O-H in C#CC(N)C(=O)NCO 450.6